**Computed conformers (isolated molecules, atoms numbered as in the SMILES, hydrogens last, machine-learned potential, ±0.1 kcal/mol)**

C(=C\[C@@H]1CCCCS1)/c1ccccc1

| conformer | shape | relative energy (kcal/mol) |
| --- | --- | --- |
| 1 | C1-C2-C3-C4 -125°; C2-C1-C9-C10 -6°; C2 on C3 equatorial | 0.00 |
| 2 | C1-C2-C3-C4 5°; C2-C1-C9-C10 -14°; C2 on C3 equatorial | 0.48 |
| 3 | C1-C2-C3-C4 5°; C2-C1-C9-C10 11°; C2 on C3 equatorial | 0.53 |
| 4 | C1-C2-C3-C4 -129°; C2-C1-C9-C10 -7° | 4.26 |
| 5 | C1-C2-C3-C4 -119°; C2-C1-C9-C10 -172° | 4.77 |

C(=C\[C@@H]1CCCN1)/c1cccc2c[nH]cc12

| conformer | shape | relative energy (kcal/mol) |
| --- | --- | --- |
| 1 | C1-C2-C3-C4 -120°; C2-C1-C8-C9 165° | 0.00 |
| 2 | C1-C2-C3-C4 -119°; C2-C1-C8-C9 33° | 0.72 |
| 3 | C1-C2-C3-C4 -12°; C2-C1-C8-C9 160° | 1.18 |
| 4 | C1-C2-C3-C4 130°; C2-C1-C8-C9 31° | 1.66 |
| 5 | C1-C2-C3-C4 -9°; C2-C1-C8-C9 31° | 1.94 |

C(=C/[C@@H]1CCCN1)/c1ccccn1

| conformer | shape | relative energy (kcal/mol) |
| --- | --- | --- |
| 1 | C1-C2-C3-C4 -97°; C2-C1-C8-C9 -162° | 0.00 |
| 2 | C1-C2-C3-C4 -93°; C2-C1-C8-C9 -165° | 0.47 |
| 3 | C1-C2-C3-C4 -111°; C2-C1-C8-C9 38° | 0.98 |
| 4 | C1-C2-C3-C4 -89°; C2-C1-C8-C9 -167° | 1.04 |